Electron affinities of radicals (computed, gas phase, 298.15 K, machine-learned potential, ±3 kJ/mol)

radical: anion; electron affinity (kJ/mol)
CC(C)C[N]C(=O)NCc1ccccc1: CC(C)C[N-]C(=O)NCc1ccccc1; 251.0
CC(C)CNC(=O)[N]Cc1ccccc1: CC(C)CNC(=O)[N-]Cc1ccccc1; 251.4